Conformers (calculated, gas phase, atoms numbered as in the SMILES, hydrogens last, ±0.1 kcal/mol)

**C#C[C@@]1(N)COC[C@@H]2[C@H](C(=O)OCOCC)C[C@H](C)[C@]2(OC)C1**

conformer: shape | energy above the lowest (kcal/mol)
- 1: C2-C3-N4-H25 -59°; C8-C9-C10-O11 -98°; C9-C10-O12-C13 -170°; C10-O12-C13-O14 -180°; O12-C13-O14-C15 73° | 0.00
- 2: C2-C3-N4-H25 51°; C8-C9-C10-O11 -87°; C9-C10-O12-C13 178°; C10-O12-C13-O14 -86°; O12-C13-O14-C15 -69° | 1.41
- 3: C2-C3-N4-H25 52°; C8-C9-C10-O11 104°; C9-C10-O12-C13 179°; C10-O12-C13-O14 -178°; O12-C13-O14-C15 73° | 2.42
- 4: C2-C3-N4-H25 53°; C8-C9-C10-O11 59°; C9-C10-O12-C13 179°; C10-O12-C13-O14 101°; O12-C13-O14-C15 -76° | 2.52
- 5: C2-C3-N4-H25 166°; C8-C9-C10-O11 99°; C9-C10-O12-C13 176°; C10-O12-C13-O14 -172°; O12-C13-O14-C15 -72° | 3.97

**C#C[C@@]1(N)S[C@@H]2[C@@H](C[C@]1(N)Cl)[C@H](S)SC[C@](F)(Cl)[C@@]2(C)C(N)=O**

- 1: C2-C3-N4-H25 61°; C8-C9-N10-H31 -56°; C7-C12-S13-H34 -165°; C16-C19-C21-N22 63°; C19-C21-N22-H40 -169°; C2 on C3 equatorial; N4 on C3 axial; C19 on C6 equatorial; C12 on C7 equatorial; N10 on C9 axial; Cl11 on C9 equatorial | 0.00
- 2: C2-C3-N4-H25 67°; C8-C9-N10-H31 -56°; C7-C12-S13-H34 -166°; C16-C19-C21-N22 -114°; C19-C21-N22-H40 173°; C2 on C3 equatorial; N4 on C3 axial; C19 on C6 equatorial; C12 on C7 equatorial; N10 on C9 axial; Cl11 on C9 equatorial | 1.50
- 3: C2-C3-N4-H25 -57°; C8-C9-N10-H31 180°; C7-C12-S13-H34 67°; C16-C19-C21-N22 63°; C19-C21-N22-H40 -169°; C2 on C3 equatorial; N4 on C3 axial; C19 on C6 equatorial; C12 on C7 equatorial; N10 on C9 axial; Cl11 on C9 equatorial | 1.97
- 4: C2-C3-N4-H25 -60°; C8-C9-N10-H31 74°; C7-C12-S13-H34 -51°; C16-C19-C21-N22 63°; C19-C21-N22-H40 -22°; C2 on C3 equatorial; N4 on C3 axial; C19 on C6 equatorial; C12 on C7 equatorial; N10 on C9 axial; Cl11 on C9 equatorial | 3.10

**C#C[C@@]1(N)S[C@@H]2[C@H](C[C@@]1(N)Cl)[C@@H](S)SC[C@@](F)(Cl)[C@]2(C)C(N)=O**

- 1: C2-C3-N4-H25 -55°; C8-C9-N10-H31 -172°; C7-C12-S13-H34 61°; C16-C19-C21-N22 99°; C19-C21-N22-H40 -5°; C2 on C3 axial; N4 on C3 equatorial; C19 on C6 axial; C12 on C7 equatorial; N10 on C9 axial; Cl11 on C9 equatorial | 0.00
- 2: C2-C3-N4-H25 63°; C8-C9-N10-H31 63°; C7-C12-S13-H34 67°; C16-C19-C21-N22 99°; C19-C21-N22-H40 -172°; C2 on C3 axial; N4 on C3 equatorial; C19 on C6 axial; C12 on C7 equatorial; N10 on C9 axial; Cl11 on C9 equatorial | 3.47
- 3: C2-C3-N4-H25 -171°; C8-C9-N10-H31 -82°; C7-C12-S13-H34 -173°; C16-C19-C21-N22 100°; C19-C21-N22-H40 -171°; C2 on C3 axial; N4 on C3 equatorial; C19 on C6 axial; C12 on C7 equatorial; N10 on C9 axial; Cl11 on C9 equatorial | 4.32
- 4: C2-C3-N4-H25 -23°; C8-C9-N10-H31 177°; C7-C12-S13-H34 -175°; C16-C19-C21-N22 0°; C19-C21-N22-H40 -177°; C2 on C3 equatorial; N4 on C3 axial; C19 on C6 equatorial; C12 on C7 axial; N10 on C9 equatorial; Cl11 on C9 axial | 4.47
- 5: C2-C3-N4-H25 49°; C8-C9-N10-H31 171°; C7-C12-S13-H34 163°; C16-C19-C21-N22 101°; C19-C21-N22-H40 179°; C2 on C3 equatorial; N4 on C3 axial; C19 on C6 equatorial; C12 on C7 axial; N10 on C9 equatorial; Cl11 on C9 axial | 6.54

**C#C[C@@]1(/N=C/c2ccsn2)CCCS1**

- 1: C2-C3-N4-C5 -13°; N4-C5-C6-C7 1° | 0.00
- 2: C2-C3-N4-C5 -120°; N4-C5-C6-C7 -3° | 0.40
- 3: C2-C3-N4-C5 -8°; N4-C5-C6-C7 2° | 0.62
- 4: C2-C3-N4-C5 -63°; N4-C5-C6-C7 -1° | 1.38
- 5: C2-C3-N4-C5 -118°; N4-C5-C6-C7 -2° | 1.68